Enthalpies of homolysis, calculated (gas phase, 298.15 K, machine-learned potential, ±0.02 eV)

CC(=O)NCC(=O)N(C)CN(C)C:

bond	radicals formed	enthalpy of homolysis (eV)
C-C	[CH3] + CN(C)CN(C)C(=O)CN[C]=O	3.862
C-N	C[C]=O + CN(C)CN(C)C(=O)C[NH]	4.244
C-N	CC([NH])=O + [CH2]C(=O)N(C)CN(C)C	4.107
C-C	[CH2]NC(C)=O + CN(C)CN(C)[C]=O	3.508
C-N	CC(=O)NC[C]=O + C[N]CN(C)C	4.103
C-N	CC(=O)NCC(=O)[N]CN(C)C + [CH3]	3.918
C-N	C[N]C(=O)CNC(C)=O + [CH2]N(C)C	3.715
C-N	[CH2]N(C)C(=O)CNC(C)=O + C[N]C	3.239
C-N	C[N]CN(C)C(=O)CNC(C)=O + [CH3]	3.449
C-H	[CH2]C(=O)NCC(=O)N(C)CN(C)C + [H]	4.269
N-H	CC(=O)[N]CC(=O)N(C)CN(C)C + [H]	4.767
C-H	CC(=O)N[CH]C(=O)N(C)CN(C)C + [H]	3.673
C-H	[CH2]N(CN(C)C)C(=O)CNC(C)=O + [H]	4.069
C-H	CC(=O)NCC(=O)N(C)[CH]N(C)C + [H]	4.125
C-H	[CH2]N(C)CN(C)C(=O)CNC(C)=O + [H]	4.027

C=CC=CC(=C)c1cccs1:

bond	radicals formed	enthalpy of homolysis (eV)
C-C	[CH]=C + [CH]=CC(=C)c1cccs1	5.105
C-C	[CH]=CC=C + C=[C]c1cccs1	4.636
C-C	C=[C]C=CC=C + [c]1cccs1	4.573
C-H	[CH]=CC=CC(=C)c1cccs1 + [H]	4.852
C-H	C=[C]C=CC(=C)c1cccs1 + [H]	4.186
C-H	C=C[C]=CC(=C)c1cccs1 + [H]	4.466
C-H	C=CC=[C]C(=C)c1cccs1 + [H]	4.500
C-H	[CH]=C(C=CC=C)c1cccs1 + [H]	4.904
C-H	C=CC=CC(=C)c1[c]ccs1 + [H]	4.983
C-H	C=CC=CC(=C)c1c[c]cs1 + [H]	5.000
C-H	C=CC=CC(=C)c1cc[c]s1 + [H]	5.100

CS(=O)(=O)C1CCN(C(=O)O)C(=O)C1:

bond	radicals formed	enthalpy of homolysis (eV)
C-S	[CH3] + O=C(O)N1CCC([S](=O)=O)CC1=O	3.159
C-S	C[S](=O)=O + O=C(O)N1CC[CH]CC1=O	2.970
C-N	CS(=O)(=O)C1CC[N]C(=O)C1 + O=[C]O	4.522
C-O	CS(=O)(=O)C1CCN([C]=O)C(=O)C1 + [OH]	4.907
C-H	[CH2]S(=O)(=O)C1CCN(C(=O)O)C(=O)C1 + [H]	4.547
C-H	CS(=O)(=O)[C]1CCN(C(=O)O)C(=O)C1 + [H]	4.197
C-H	CS(=O)(=O)C1[CH]CN(C(=O)O)C(=O)C1 + [H]	4.288
C-H	CS(=O)(=O)C1C[CH]N(C(=O)O)C(=O)C1 + [H]	4.112
O-H	CS(=O)(=O)C1CCN(C([O])=O)C(=O)C1 + [H]	4.903
C-H	CS(=O)(=O)C1[CH]C(=O)N(C(=O)O)CC1 + [H]	4.052

CC(=O)Nc1ccc2cccc(C#N)c2c1:

bond	radicals formed	enthalpy of homolysis (eV)
C-C	[CH3] + N#Cc1cccc2ccc(N[C]=O)cc12	3.838
C-N	C[C]=O + N#Cc1cccc2ccc([NH])cc12	3.585
C-N	CC([NH])=O + N#Cc1cccc2cc[c]cc12	4.803
C-C	CC(=O)Nc1ccc2ccc[c]c2c1 + [C]#N	5.870
C-H	[CH2]C(=O)Nc1ccc2cccc(C#N)c2c1 + [H]	4.248
N-H	CC(=O)[N]c1ccc2cccc(C#N)c2c1 + [H]	4.190
C-H	CC(=O)Nc1[c]cc2cccc(C#N)c2c1 + [H]	4.914
C-H	CC(=O)Nc1c[c]c2cccc(C#N)c2c1 + [H]	4.918
C-H	CC(=O)Nc1ccc2[c]ccc(C#N)c2c1 + [H]	4.916
C-H	CC(=O)Nc1ccc2c[c]cc(C#N)c2c1 + [H]	4.932
C-H	CC(=O)Nc1ccc2cc[c]c(C#N)c2c1 + [H]	4.959
C-H	CC(=O)Nc1[c]c2c(C#N)cccc2cc1 + [H]	4.975

CC(C)(C)C(c1ccccc1)[Si](C)(C)C:

bond	radicals formed	enthalpy of homolysis (eV)
C-C	[CH3] + C[C](C)C(c1ccccc1)[Si](C)(C)C	3.624
C-C	C[C](C)C + C[Si](C)(C)[CH]c1ccccc1	2.993
C-C	CC(C)(C)[CH][Si](C)(C)C + [c]1ccccc1	4.184
C-Si	CC(C)(C)[CH]c1ccccc1 + C[Si](C)C	3.317
C-Si	C[Si](C)C(c1ccccc1)C(C)(C)C + [CH3]	3.950
C-H	[CH2]C(C)(C)C(c1ccccc1)[Si](C)(C)C + [H]	4.391
C-H	CC(C)(C)[C](c1ccccc1)[Si](C)(C)C + [H]	4.040
C-H	CC(C)(C)C(c1[c]cccc1)[Si](C)(C)C + [H]	4.818
C-H	CC(C)(C)C(c1c[c]ccc1)[Si](C)(C)C + [H]	4.871
C-H	CC(C)(C)C(c1cc[c]cc1)[Si](C)(C)C + [H]	4.897
C-H	[CH2][Si](C)(C)C(c1ccccc1)C(C)(C)C + [H]	4.356

NCc1ccc[nH]1:

bond	radicals formed	enthalpy of homolysis (eV)
C-N	[NH2] + [CH2]c1ccc[nH]1	3.130
C-C	[CH2]N + [c]1ccc[nH]1	4.533
N-H	[NH]Cc1ccc[nH]1 + [H]	4.348
C-H	N[CH]c1ccc[nH]1 + [H]	3.605
C-H	NCc1[c]cc[nH]1 + [H]	5.169
C-H	NCc1c[c]c[nH]1 + [H]	5.166
C-H	NCc1cc[c][nH]1 + [H]	5.182
N-H	NCC1=CC=C[N]1 + [H]	4.057